**Calculated weakest bonds (gas phase, 298.15 K, ±0.5 kcal/mol)**

| molecule | weakest bond | bond dissociation enthalpy (kcal/mol) |
| --- | --- | --- |
| CN(C)C1CC(=O)N([N+](=O)[O-])C1 | N-N | 46.5 |
| OOCC=C[SiH3] | O-O | 43.7 |
| CON1CCN([N+](=O)[O-])CC1 | N-N | 47.7 |
| COOC(C)CCC(N)=O | O-O | 38.5 |
| CC(=O)COO | O-O | 44.8 |
| CC(OO)[Si](C)(C)C | O-O | 34.9 |
| NC(=O)CC(=O)OO | O-O | 47.1 |